Computed proton affinities (gas phase, 298.15 K, machine-learned potential, ±0.5 kcal/mol)

O=CCC=CB(O)O:

ion formed,atom,proton affinity (kcal/mol)
OB(O)C=CCC=[OH+],O,197.4
O=CCC=CB(O)[OH2+],O,183.1

O=C(O)C1CNCN1:

ion formed,atom,proton affinity (kcal/mol)
O=C(O)C1CNC[NH2+]1,N,222.8
O=C(O)C1C[NH2+]CN1,N,221.6

O=CCSCC(F)(F)F:

ion formed,atom,proton affinity (kcal/mol)
[OH+]=CCSCC(F)(F)F,O,189.3
O=CC[SH+]CC(F)(F)F,S,187.0

N#CCOC(=O)NCF:

ion formed,atom,proton affinity (kcal/mol)
N#CCOC(=[OH+])NCF,O,189.0
N#CC[OH+]C(=O)NCF,O,163.4